# Electron affinities of radicals, computed (isolated molecules, 298.15 K, machine-learned potential, ±0.6 kcal/mol)

radical,anion,electron affinity (kcal/mol)
CCCOC(=O)C=Cc1ccc([NH])cc1,CCCOC(=O)C=Cc1ccc([NH-])cc1,54.2
CN(C)C=CC(=O)O[CH]C=O,CN(C)C=CC(=O)O[CH-]C=O,40.0